Conformers of NCOCOCCO, computed (gas phase, atoms numbered as in the SMILES, hydrogens last, machine-learned potential, ±0.1 kcal/mol):

conformer: shape | ΔE (kcal/mol)
1: H9-N1-C2-O3 -63°; N1-C2-O3-C4 -174°; C2-O3-C4-O5 -69°; O3-C4-O5-C6 -67°; C4-O5-C6-C7 -171° | 0.00
2: H9-N1-C2-O3 -63°; N1-C2-O3-C4 -172°; C2-O3-C4-O5 -67°; O3-C4-O5-C6 -65°; C4-O5-C6-C7 175° | 0.19
3: H9-N1-C2-O3 61°; N1-C2-O3-C4 -146°; C2-O3-C4-O5 73°; O3-C4-O5-C6 73°; C4-O5-C6-C7 -81°; hydrogen bond O8-H···O5 2.20 Å | 1.21
4: H9-N1-C2-O3 -57°; N1-C2-O3-C4 176°; C2-O3-C4-O5 69°; O3-C4-O5-C6 68°; C4-O5-C6-C7 86° | 1.28
5: H9-N1-C2-O3 -62°; N1-C2-O3-C4 178°; C2-O3-C4-O5 -175°; O3-C4-O5-C6 81°; C4-O5-C6-C7 -93°; hydrogen bond O8-H···O3 1.85 Å | 1.69